Enthalpies of isomers, calculated (gas phase, 298.15 K)

C8H9NO2 (±0.5 kcal/mol):

| isomer | relative enthalpy (kcal/mol) |
| --- | --- |
| C=Cc1ccc(OC(C)=O)[nH]1 | 12.3 |
| C=CCc1ccc(C(=O)O)[nH]1 | 0.0 |

C5H10O4S (±0.5 kcal/mol):

| isomer | relative enthalpy (kcal/mol) |
| --- | --- |
| CS(=O)(=O)[C@@H](O)C[C@H]1CO1 | 47.4 |
| CS(=O)(=O)C[C@@H](O)[C@@H]1CO1 | 47.0 |
| CS(=O)(=O)/C=C/[C@@H](O)CO | 38.4 |
| C[S@@](=O)C[C@@H](O)[C@@H](O)C=O | 35.0 |
| CC1(S(C)(=O)=O)OCCO1 | 30.5 |
| COC[C@@H](C(=O)O)[S@](C)=O | 28.3 |
| CS(=O)(=O)[C@@H]1C[C@H](O)CO1 | 26.3 |
| COCCOC(=O)OCS | 22.8 |
| CCC(=O)[C@@H](O)S(C)(=O)=O | 20.5 |
| CC(=O)OC[C@@H](O)[C@@H](O)S | 7.5 |
| C[C@@H](CC(=O)O)S(C)(=O)=O | 0.3 |
| CS[C@@H](O)[C@@H](O)CC(=O)O | 0.0 |

C7H11NO3 (±0.2 kcal/mol):

| isomer | relative enthalpy (kcal/mol) |
| --- | --- |
| CC(=O)N[C@@H]1C[C@@H](C=O)CO1 | 0.5 |
| CC(=O)N[C@@H]1C[C@H](C=O)CO1 | 0.0 |

C6H9NO3S (±0.2 kcal/mol):

| isomer | relative enthalpy (kcal/mol) |
| --- | --- |
| CS(=O)(=O)/C=C(/O)CCC#N | 6.5 |
| CS(=O)(=O)/C=C(\O)CCC#N | 0.0 |

C12H14BrFN6OS (±0.3 kcal/mol):

| isomer | relative enthalpy (kcal/mol) |
| --- | --- |
| C#C[C@@](C)(n1nnc(NC)n1)[C@](Br)(OCC)c1nc(F)cs1 | 0.4 |
| C#C[C@@](C)(n1nnc(NC)n1)[C@@](Br)(OCC)c1nc(F)cs1 | 0.0 |

C5H12O3Si (±0.4 kcal/mol):

| isomer | relative enthalpy (kcal/mol) |
| --- | --- |
| CCCOC(=O)OC[SiH3] | 39.3 |
| C[Si](C)(C)COC(=O)O | 0.0 |

C10H14N4O4S (±0.3 kcal/mol):

| isomer | relative enthalpy (kcal/mol) |
| --- | --- |
| O=C(O[C@@H]1N[C@@H](O)O[C@@H]2NCNC[C@@H]12)c1ccsn1 | 5.0 |
| O=C(O[C@@H]1N[C@@H](O)O[C@H]2NCNC[C@@H]21)c1ccsn1 | 4.4 |
| O=C(O[C@@H]1N[C@@H](O)O[C@@H]2NCNC[C@H]12)c1ccsn1 | 3.3 |
| O=C(O[C@@H]1N[C@@H](O)O[C@H]2NCNC[C@H]21)c1ccsn1 | 0.0 |

C6H6F3N5O2 (±0.7 kcal/mol):

| isomer | relative enthalpy (kcal/mol) |
| --- | --- |
| C=Cn1c([N+](=O)[O-])cnc1N(N)C(F)(F)F | 130.9 |
| N#COc1c(NN)[nH]c(N)c1OC(F)(F)F | 88.2 |
| NC(=O)c1nnc(NC(=O)CC(F)(F)F)[nH]1 | 0.0 |